Geometry (computed, isolated molecules, Å, at the energy minimum)

25
C11H9N3O2
N -0.71 -5.73 1.39
H -0.29 -0.51 1.04
O 3.78 3.63 0.14
C -0.89 -1.30 0.61
C 1.68 2.82 -0.36
H 1.71 -0.45 -1.18
C -1.32 -4.76 1.21
H 3.26 1.39 -0.49
H -0.91 -2.32 2.42
H -2.38 -3.48 -0.05
C -0.52 2.09 -0.90
H -1.58 2.28 -1.04
N 2.59 3.90 0.05
O 2.10 4.99 0.29
C -1.24 -2.33 1.39
H -0.03 4.10 -0.31
H -2.97 -3.56 1.61
C 2.20 1.56 -0.60
C 0.33 3.10 -0.50
C 1.34 0.55 -0.98
C -1.26 -1.15 -0.80
C -0.03 0.80 -1.12
C -2.06 -3.52 0.99
H -1.90 -1.90 -1.24
N -0.90 -0.20 -1.58

Structure: N#CC/C=C\C=N/c1ccc([N+](=O)[O-])cc1

19
C7H9NOSi
H 2.66 -0.23 -2.09
H -2.00 -1.73 3.16
H -0.28 -1.25 -2.22
C 1.88 0.27 -1.52
C -0.40 -0.49 0.43
O 0.85 2.40 -1.90
H -1.70 2.20 2.03
C -0.88 -1.44 1.34
C -1.63 -1.01 2.44
Si 0.59 -1.03 -1.05
C -0.70 0.85 0.70
H -0.35 1.64 0.05
C 1.27 1.36 -2.34
N -1.92 0.26 2.69
C -1.45 1.17 1.82
H 2.30 0.69 -0.60
H -0.68 -2.49 1.21
H 1.18 1.14 -3.42
H 1.27 -2.30 -0.73

Structure: O=CC[SiH2]c1ccncc1

24
C8H13ClO2
C -2.81 -1.44 -1.31
H 3.99 0.48 2.68
H -3.44 -1.48 -0.42
H 2.62 2.06 0.32
O 3.12 0.05 2.70
O 0.90 0.65 -0.81
C 2.50 0.29 1.54
H 0.86 -0.86 2.13
C -0.80 -0.81 0.03
C -2.27 0.98 -0.93
H -2.41 -2.44 -1.49
C 0.51 -0.06 0.11
C 1.28 -0.25 1.34
H -0.54 -1.88 -0.03
C 3.19 1.15 0.51
C -1.69 -0.42 -1.13
Cl 4.83 1.64 1.03
H 3.29 0.62 -0.43
H -1.08 -0.40 -2.03
H -3.45 -1.17 -2.16
H -2.89 1.27 -1.78
H -1.33 -0.70 0.98
H -1.48 1.72 -0.82
H -2.90 1.00 -0.03

Structure: CC(C)CC(=O)/C=C(/O)CCl